Calculated heats of reaction (gas phase, 298.15 K, ±3 kJ/mol)

reaction: type; heat of reaction (kJ/mol)
- CN(C)CC(C)(Cl)C(F)(F)F + Cl (hydrogen chloride) ⇌ CC(CN(C)C)C(F)(F)F + ClCl (chlorine): reverse of the chlorination of a saturated carbon; 108.0
- CC(C)CN(C)C + FC(F)F (fluoroform) ⇌ CC(CN(C)C)C(F)(F)F + C (methane): reverse of the exchange of groups with methane; -39.0
- CN(C)CC(CCl)C(F)(F)F + Cl (hydrogen chloride) ⇌ CC(CN(C)C)C(F)(F)F + ClCl (chlorine): reverse of the chlorination of a saturated carbon; 108.5
- CC (ethane) + CN(C)CCC(F)(F)F ⇌ CC(CN(C)C)C(F)(F)F + C (methane): reverse of the exchange of groups with methane; -17.6
- CC(O)CN(C)C + O[N+](=O)[O-] (nitric acid) ⇌ CC(CN(C)C)O[N+](=O)[O-] + O (water): reverse of the hydrolysis of the nitrate; -13.2
- CN(C)CC(CCl)O[N+](=O)[O-] + Cl (hydrogen chloride) ⇌ CC(CN(C)C)O[N+](=O)[O-] + ClCl (chlorine): reverse of the chlorination of a saturated carbon; 109.1
- CN(C)CC(C)(Cl)O[N+](=O)[O-] + Cl (hydrogen chloride) ⇌ CC(CN(C)C)O[N+](=O)[O-] + ClCl (chlorine): reverse of the chlorination of a saturated carbon; 110.6
- CC(C)O[N+](=O)[O-] + CN(C)C (trimethylamine) ⇌ CC(CN(C)C)O[N+](=O)[O-] + C (methane): reverse of the exchange of groups with methane; -12.3
- CCN(C)C + CC[N+](=O)[O-] ⇌ CC(CN(C)C)[N+](=O)[O-] + C (methane): reverse of the exchange of groups with methane; -26.1
- CC (ethane) + CN(C)CC[N+](=O)[O-] ⇌ CC(CN(C)C)[N+](=O)[O-] + C (methane): reverse of the exchange of groups with methane; -26.1
- CC(N)CN(C)C + 2 O (water) ⇌ CC(CN(C)C)[N+](=O)[O-] + 3 [H][H] (hydrogen): reverse of the reduction of the nitro group with hydrogen; 432.5
- CN(C)CC(C)(Cl)[N+](=O)[O-] + Cl (hydrogen chloride) ⇌ CC(CN(C)C)[N+](=O)[O-] + ClCl (chlorine): reverse of the chlorination of a saturated carbon; 108.0
- CC(CN)CC(C)(C)CCl + Cl (hydrogen chloride) ⇌ CC(CN)CC(C)(C)C + ClCl (chlorine): reverse of the chlorination of a saturated carbon; 123.6
- CC(C)(C)C (neopentane) + CC(C)CN ⇌ CC(CN)CC(C)(C)C + C (methane): reverse of the exchange of groups with methane; 2.1
- CC(CN)C(Cl)C(C)(C)C + Cl (hydrogen chloride) ⇌ CC(CN)CC(C)(C)C + ClCl (chlorine): reverse of the chlorination of a saturated carbon; 129.4
- CC (ethane) + CC(C)CC(C)CN ⇌ CC(CN)CC(C)(C)C + C (methane): reverse of the exchange of groups with methane; -13.4
- CC(CN)CCc1cccc(Cl)c1 + Cl (hydrogen chloride) ⇌ CC(CN)CCc1ccccc1 + ClCl (chlorine): reverse of the chlorination of the aromatic ring; 125.7
- CCCCc1ccccc1 + CCN (ethylamine) ⇌ CC(CN)CCc1ccccc1 + C (methane): reverse of the exchange of groups with methane; -16.8
- NCC(CCl)CCc1ccccc1 + Cl (hydrogen chloride) ⇌ CC(CN)CCc1ccccc1 + ClCl (chlorine): reverse of the chlorination of a saturated carbon; 121.6
- CC (ethane) + NCCCCc1ccccc1 ⇌ CC(CN)CCc1ccccc1 + C (methane): reverse of the exchange of groups with methane; -17.0
- CC(CO)C(Cl)Br + Cl (hydrogen chloride) ⇌ CC(CO)CBr + ClCl (chlorine): reverse of the chlorination of a saturated carbon; 112.0
- CCBr (bromoethane) + CCCO (1-propanol) ⇌ CC(CO)CBr + C (methane): reverse of the exchange of groups with methane; -21.9
- OCC(CCl)CBr + Cl (hydrogen chloride) ⇌ CC(CO)CBr + ClCl (chlorine): reverse of the chlorination of a saturated carbon; 116.1
- CC(CO)CCl + Br (hydrogen bromide) ⇌ CC(CO)CBr + Cl (hydrogen chloride): reverse of the exchange of bromine for chlorine; -9.6
- CC(CC(C)(C)C)C(O)Cl + Cl (hydrogen chloride) ⇌ CC(CO)CC(C)(C)C + ClCl (chlorine): reverse of the chlorination of a saturated carbon; 145.3
- CC(C)CC(C)(C)C + CO (methanol) ⇌ CC(CO)CC(C)(C)C + C (methane): reverse of the exchange of groups with methane; -25.3
- CCC(C)(C)C + CCCO (1-propanol) ⇌ CC(CO)CC(C)(C)C + C (methane): reverse of the exchange of groups with methane; -11.0
- CC(C=O)CC(C)(C)C + [H][H] (hydrogen) ⇌ CC(CO)CC(C)(C)C: reverse of the loss of hydrogen from the alcohol; -66.2
- NC(=O)CC(CO)CCl + Cl (hydrogen chloride) ⇌ CC(CO)CC(N)=O + ClCl (chlorine): reverse of the chlorination of a saturated carbon; 124.9
- C=C(C)CC(N)=O + O (water) ⇌ CC(CO)CC(N)=O: reverse of the loss of water; -35.2
- CC(CO)CC(=O)O + N (ammonia) ⇌ CC(CO)CC(N)=O + O (water): reverse of the hydrolysis of the C(=O)-N bond; -7.1
- CC(CO)C(Cl)C(N)=O + Cl (hydrogen chloride) ⇌ CC(CO)CC(N)=O + ClCl (chlorine): reverse of the chlorination of a saturated carbon; 119.5